# Enthalpies of isomers, computed (gas phase, 298.15 K)

## C9H14OS (±0.2 kcal/mol)

{"isomer": "C=C[C@H](S)O/C=C\\C1CCC1", "enthalpy_above_the_lowest_of_these_kcal_per_mol": 0.8}
{"isomer": "C=C[C@H](S)O/C=C/C1CCC1", "enthalpy_above_the_lowest_of_these_kcal_per_mol": 0.0}

## C16H21N5S2 (±1 kcal/mol)

{"isomer": "N#C[C@H](Cc1nc[nH]n1)[C@]12C[C@@]1(/C=N\\[C@@H]1CCCSC1)CCS2", "enthalpy_above_the_lowest_of_these_kcal_per_mol": 3.0}
{"isomer": "CN[C@H]1CCCC[C@]1(/C=N/c1cccnn1)Cc1cc(S)ns1", "enthalpy_above_the_lowest_of_these_kcal_per_mol": 0.0}